Calculated bond dissociation enthalpy by substituent (isolated molecules, 298.15 K, from a machine-learned potential, ±0.6 kcal/mol):

| substituent | molecule | product | bond dissociation enthalpy (kcal/mol) |
| --- | --- | --- | --- |
| trimethylsilyl | C[Si](C)(C)CCCl | C[Si](C)(C)C[CH]Cl + [H] | 95.5 |
| dimethylphosphino | CP(C)CCCl | CP(C)C[CH]Cl + [H] | 96.0 |
| methylthio | CSCCCl | CSC[CH]Cl + [H] | 96.8 |
| isopropyl | CC(C)CCCl | CC(C)C[CH]Cl + [H] | 97.1 |
| H | CCCl (chloroethane) | C[CH]Cl + [H] | 97.4 |
| 2-hydroxyethyl | OCCCCCl | OCCC[CH]Cl + [H] | 97.4 |
| aminomethyl | NCCCCl | NCC[CH]Cl + [H] | 97.6 |
| carbamoyl | NC(=O)CCCl | NC(=O)C[CH]Cl + [H] | 97.7 |
| 4-methoxyphenyl | COc1ccc(CCCl)cc1 | COc1ccc(C[CH]Cl)cc1 + [H] | 98.0 |
| difluoromethyl | FC(F)CCCl | FC(F)C[CH]Cl + [H] | 98.0 |
| 2-oxopropyl | CC(=O)CCCCl | CC(=O)CC[CH]Cl + [H] | 98.0 |
| phenyl | ClCCc1ccccc1 | Cl[CH]Cc1ccccc1 + [H] | 98.0 |
| 4-methylphenyl | Cc1ccc(CCCl)cc1 | Cc1ccc(C[CH]Cl)cc1 + [H] | 98.0 |
| allyl | C=CCCCCl | C=CCC[CH]Cl + [H] | 98.0 |
| trifluoromethyl | FC(F)(F)CCCl | FC(F)(F)C[CH]Cl + [H] | 98.1 |
| oxiranyl | ClCCC1CO1 | Cl[CH]CC1CO1 + [H] | 98.1 |
| formyl | O=CCCCl | O=CC[CH]Cl + [H] | 98.1 |
| fluoromethyl | FCCCCl | FCC[CH]Cl + [H] | 98.1 |
| propargyl | C#CCCCCl | C#CCC[CH]Cl + [H] | 98.2 |
| methoxymethyl | COCCCCl | COCC[CH]Cl + [H] | 98.2 |
| acetyl | CC(=O)CCCl | CC(=O)C[CH]Cl + [H] | 98.3 |
| hydroxymethyl | OCCCCl | OCC[CH]Cl + [H] | 98.3 |
| 2-furyl | ClCCc1ccco1 | Cl[CH]Cc1ccco1 + [H] | 98.5 |
| ethynyl | C#CCCCl | C#CC[CH]Cl + [H] | 98.6 |
| propynyl | CC#CCCCl | CC#CC[CH]Cl + [H] | 98.6 |
| phenoxy | ClCCOc1ccccc1 | Cl[CH]COc1ccccc1 + [H] | 98.9 |
| hydroxy | OCCCl | OC[CH]Cl + [H] | 99.1 |

| substituent | molecule | product | bond dissociation enthalpy (kcal/mol) |
| --- | --- | --- | --- |
| isopropyl | Cc1ccc(C(N)(O)CC(C)C)cc1 | Cc1ccc(C(N)([O])CC(C)C)cc1 + [H] | 103.8 |
| cyclobutyl | Cc1ccc(C(N)(O)CC2CCC2)cc1 | Cc1ccc(C(N)([O])CC2CCC2)cc1 + [H] | 104.9 |
| ethyl | CCCC(N)(O)c1ccc(C)cc1 | CCCC(N)([O])c1ccc(C)cc1 + [H] | 105.0 |
| H | Cc1ccc(C(C)(N)O)cc1 | Cc1ccc(C(C)(N)[O])cc1 + [H] | 105.5 |
| 4-aminophenyl | Cc1ccc(C(N)(O)Cc2ccc(N)cc2)cc1 | Cc1ccc(C(N)([O])Cc2ccc(N)cc2)cc1 + [H] | 105.8 |
| carbamoyl | Cc1ccc(C(N)(O)CC(N)=O)cc1 | Cc1ccc(C(N)([O])CC(N)=O)cc1 + [H] | 108.9 |

| substituent | molecule | product | bond dissociation enthalpy (kcal/mol) |
| --- | --- | --- | --- |
| methylsulfonyl | CC(=O)N1CCOC(S(C)(=O)=O)C1 | CC(=O)N1[CH]C(S(C)(=O)=O)OCC1 + [H] | 89.2 |
| methylthio | CSC1CN(C(C)=O)CCO1 | CSC1[CH]N(C(C)=O)CCO1 + [H] | 91.4 |
| nitro | CC(=O)N1CCOC([N+](=O)[O-])C1 | CC(=O)N1[CH]C([N+](=O)[O-])OCC1 + [H] | 91.6 |
| dimethylamino | CC(=O)N1CCOC(N(C)C)C1 | CC(=O)N1[CH]C(N(C)C)OCC1 + [H] | 91.7 |
| mercapto | CC(=O)N1CCOC(S)C1 | CC(=O)N1[CH]C(S)OCC1 + [H] | 91.9 |
| fluoro | CC(=O)N1CCOC(F)C1 | CC(=O)N1[CH]C(F)OCC1 + [H] | 92.2 |
| tert-butyl | CC(=O)N1CCOC(C(C)(C)C)C1 | CC(=O)N1[CH]C(C(C)(C)C)OCC1 + [H] | 92.4 |
| acetoxy | CC(=O)OC1CN(C(C)=O)CCO1 | CC(=O)OC1[CH]N(C(C)=O)CCO1 + [H] | 92.6 |
| hydroxymethyl | CC(=O)N1CCOC(CO)C1 | CC(=O)N1[CH]C(CO)OCC1 + [H] | 92.8 |
| isopropyl | CC(=O)N1CCOC(C(C)C)C1 | CC(=O)N1[CH]C(C(C)C)OCC1 + [H] | 92.8 |
| aminomethyl | CC(=O)N1CCOC(CN)C1 | CC(=O)N1[CH]C(CN)OCC1 + [H] | 92.8 |
| acetyl | CC(=O)C1CN(C(C)=O)CCO1 | CC(=O)C1[CH]N(C(C)=O)CCO1 + [H] | 93.0 |
| H | CC(=O)N1CCOCC1 | CC(=O)N1[CH]COCC1 + [H] | 93.0 |
| chloro | CC(=O)N1CCOC(Cl)C1 | CC(=O)N1[CH]C(Cl)OCC1 + [H] | 93.0 |
| ethyl | CCC1CN(C(C)=O)CCO1 | CCC1[CH]N(C(C)=O)CCO1 + [H] | 93.0 |
| cyclopropyl | CC(=O)N1CCOC(C2CC2)C1 | CC(=O)N1[CH]C(C2CC2)OCC1 + [H] | 93.1 |
| benzyl | CC(=O)N1CCOC(Cc2ccccc2)C1 | CC(=O)N1[CH]C(Cc2ccccc2)OCC1 + [H] | 93.1 |
| methyl | CC(=O)N1CCOC(C)C1 | CC(=O)N1[CH]C(C)OCC1 + [H] | 93.2 |
| methoxycarbonyl | COC(=O)C1CN(C(C)=O)CCO1 | COC(=O)C1[CH]N(C(C)=O)CCO1 + [H] | 93.3 |
| carbamoyl | CC(=O)N1CCOC(C(N)=O)C1 | CC(=O)N1[CH]C(C(N)=O)OCC1 + [H] | 93.4 |
| ethynyl | C#CC1CN(C(C)=O)CCO1 | C#CC1[CH]N(C(C)=O)CCO1 + [H] | 93.4 |
| cyano | CC(=O)N1CCOC(C#N)C1 | CC(=O)N1[CH]C(C#N)OCC1 + [H] | 93.5 |
| hydroxy | CC(=O)N1CCOC(O)C1 | CC(=O)N1[CH]C(O)OCC1 + [H] | 93.5 |
| methoxy | COC1CN(C(C)=O)CCO1 | COC1[CH]N(C(C)=O)CCO1 + [H] | 93.6 |
| phenyl | CC(=O)N1CCOC(c2ccccc2)C1 | CC(=O)N1[CH]C(c2ccccc2)OCC1 + [H] | 93.6 |
| formyl | CC(=O)N1CCOC(C=O)C1 | CC(=O)N1[CH]C(C=O)OCC1 + [H] | 94.1 |
| vinyl | C=CC1CN(C(C)=O)CCO1 | C=CC1[CH]N(C(C)=O)CCO1 + [H] | 94.4 |
| amino | CC(=O)N1CCOC(N)C1 | CC(=O)N1[CH]C(N)OCC1 + [H] | 94.5 |
| carboxy | CC(=O)N1CCOC(C(=O)O)C1 | CC(=O)N1[CH]C(C(=O)O)OCC1 + [H] | 94.6 |
| acetamido | CC(=O)NC1CN(C(C)=O)CCO1 | CC(=O)NC1[CH]N(C(C)=O)CCO1 + [H] | 94.6 |
| trifluoromethyl | CC(=O)N1CCOC(C(F)(F)F)C1 | CC(=O)N1[CH]C(C(F)(F)F)OCC1 + [H] | 94.8 |